Deprotonation enthalpies (computed, isolated molecules, 298.15 K, ±0.5 kcal/mol):

**CC1CCN(S)C(=O)C1**

| ion formed | atom | deprotonation enthalpy (kcal/mol) |
| --- | --- | --- |
| CC1CCN([S-])C(=O)C1 | S | 343.3 |

**CC1CCNC(=O)C1**

| ion formed | atom | deprotonation enthalpy (kcal/mol) |
| --- | --- | --- |
| CC1CC[N-]C(=O)C1 | N | 365.8 |
| CC1[CH-]C(=O)NCC1 | C | 375.5 |

**CCC1CCN(Br)C(=O)C1**

| ion formed | atom | deprotonation enthalpy (kcal/mol) |
| --- | --- | --- |
| CCC1[CH-]C(=O)N(Br)CC1 | C | 364.7 |

**CCC1CCN(C#N)C(=O)C1**

| ion formed | atom | deprotonation enthalpy (kcal/mol) |
| --- | --- | --- |
| CCC1[CH-]C(=O)N(C#N)CC1 | C | 355.0 |

**CCC1CCN(C(=O)O)C(=O)C1**

| ion formed | atom | deprotonation enthalpy (kcal/mol) |
| --- | --- | --- |
| CCC1CCN(C(=O)[O-])C(=O)C1 | O | 345.5 |

**CCC1CCN(C(=O)OC)C(=O)C1**

| ion formed | atom | deprotonation enthalpy (kcal/mol) |
| --- | --- | --- |
| CCC1[CH-]C(=O)N(C(=O)OC)CC1 | C | 361.7 |

**CCC1CCN(C(C)C)C(=O)C1**

| ion formed | atom | deprotonation enthalpy (kcal/mol) |
| --- | --- | --- |
| CCC1[CH-]C(=O)N(C(C)C)CC1 | C | 374.8 |

**CCC1CCN(C)C(=O)C1**

| ion formed | atom | deprotonation enthalpy (kcal/mol) |
| --- | --- | --- |
| CCC1[CH-]C(=O)N(C)CC1 | C | 374.8 |